Proton affinities (computed, gas phase, 298.15 K, machine-learned potential, ±0.5 kcal/mol)

O=C(C=CO)C[N+](=O)[O-]:

ion formed: atom, proton affinity (kcal/mol)
O=[N+]([O-])CC(=[OH+])C=CO: O, 195.8

N#COc1nnno1:

N#COc1[nH+]nno1: N, 172.9
N#COc1n[nH+]no1: N, 166.0
N#COc1nn[nH+]o1: N, 156.3

CC(=O)Oc1ncsn1:

CC(=O)Oc1nsc[nH+]1: N, 210.1
CC(=O)Oc1ncs[nH+]1: N, 207.9
CC(=[OH+])Oc1ncsn1: O, 201.8

Cc1ccc(O)nn1:

Cc1ccc(O)n[nH+]1: N, 223.4
Cc1ccc(O)[nH+]n1: N, 219.5
Cc1ccc([OH2+])nn1: O, 170.4

C=CCSCC#N:

C=CCSCC#[NH+]: N, 190.1
C=CC[SH+]CC#N: S, 186.5

CSCC(=O)CN(C)C:

CSCC(=O)C[NH+](C)C: N, 231.4
C[SH+]CC(=O)CN(C)C: S, 205.1

CCOc1nnc(O)s1:

CCOc1[nH+]nc(O)s1: N, 217.6
CCOc1n[nH+]c(O)s1: N, 215.1
CC[OH+]c1nnc(O)s1: O, 174.5

NC(=O)C[SiH2]Br:

NC(=[OH+])C[SiH2]Br: O, 206.4

COCC=NCC(=O)O:

COCC=[NH+]CC(=O)O: N, 226.3

Nc1cnccc1O:

Nc1c[nH+]ccc1O: N, 231.5
[NH3+]c1cnccc1O: N, 207.5

CC(=O)OCC(O)CS:

CC(=[OH+])OCC(O)CS: O, 205.2
CC(=O)OCC(O)C[SH2+]: S, 195.4
CC(=O)[OH+]CC(O)CS: O, 184.0